## Binding of pairs of molecules (computed, gas phase, best geometry found, against the relaxed molecules far apart, ±0.4 kJ/mol)

{"pair": "c1ccoc1 (furan) with C#N (hydrogen cyanide)", "interaction_energy_kj_per_mol": -15.5}
{"pair": "CNC (dimethylamine) with c1ccccc1 (benzene)", "interaction_energy_kj_per_mol": -16.9}